## Bond lengths and angles of C=C[C@H]1C[C@H]2[C@@H](N)N[C@H](C(=C)O)O[C@]2(C)N1 (calculated, gas phase, atoms numbered as in the SMILES, hydrogens last)

bond: length (Å)
C1=C2: 1.332
C2-C3: 1.495
C3-C4: 1.552
C4-C5: 1.517
C5-C6: 1.519
C6-N7: 1.451
C6-N8: 1.471
N8-C9: 1.459
C9-C10: 1.504
C10=C11: 1.329
C10-O12: 1.366
C9-O13: 1.417
O13-C14: 1.428
C14-C15: 1.531
C14-N16: 1.450
N16-C3: 1.490
C14-C5: 1.529
C1-H17: 1.082
C1-H18: 1.080
C2-H19: 1.086
C3-H20: 1.093
C4-H21: 1.088
C4-H22: 1.092
C5-H23: 1.095
C6-H24: 1.096
N7-H25: 1.011
N7-H26: 1.011
N8-H27: 1.016
C9-H28: 1.092
C11-H29: 1.079
C11-H30: 1.076
O12-H31: 0.965
C15-H32: 1.089
C15-H33: 1.091
C15-H34: 1.084
N16-H35: 1.011

angle: value (degrees)
C1-C2-C3: 123.8
C2-C3-C4: 113.4
C2-C3-N16: 112.7
C4-C3-N16: 105.2
C3-C4-C5: 100.3
C4-C5-C6: 125.6
C4-C5-C14: 102.0
C6-C5-C14: 113.9
C5-C6-N7: 113.1
C5-C6-N8: 107.6
N7-C6-N8: 108.4
C6-N8-C9: 113.4
N8-C9-C10: 108.1
N8-C9-O13: 114.6